**Computed electron affinities of radicals (isolated molecules, 298.15 K, ±0.5 kcal/mol)**

| radical | anion | electron affinity (kcal/mol) |
| --- | --- | --- |
| CC(C)CC=CCO[O] | CC(C)CC=CCO[O-] | 31.3 |
| CC(C)C(O)[C](O)C=O | CC(C)C(O)[C-](O)C=O | 41.9 |
| [CH2]C(=O)C(=C)C=CF | C=C(C=CF)C([CH2-])=O | 50.8 |
| [CH2]C(=O)NC(N)=S | [CH2-]C(=O)NC(N)=S | 61.0 |
| CC(=O)[N]C(N)=S | CC(=O)[N-]C(N)=S | 66.7 |
| CC(C)C([O])C(O)C=O | CC(C)C([O-])C(O)C=O | 69.6 |
| CC(C)C(O)C([O])C=O | CC(C)C(O)C([O-])C=O | 71.2 |
| CC(=O)NC([NH])=S | CC(=O)NC([NH-])=S | 72.5 |
| [S]c1nnno1 | [S-]c1nnno1 | 88.1 |